Reaction enthalpies from bond strengths (computed, gas phase, 298.15 K, bond dissociation enthalpies in kcal/mol, ±0.5 kcal/mol)

CC(=O)NC(F)CCO + hydrogen ([H][H]) → CC(=O)NCCCO + hydrogen fluoride (F)
Broken: C-F in CC(=O)NC(F)CCO 111.4, H-H in hydrogen ([H][H]) 104.1
Formed: C-H in CC(=O)NCCCO 91.9, F-H in hydrogen fluoride (F) 136.3
ΔH = 215.5 - 228.2 = -12.7 kcal/mol

CC(F)CC#N + water (O) → CC(F)CO + hydrogen cyanide (C#N)
Broken: C-C in CC(F)CC#N 121.1, O-H in water (O) 118.6
Formed: C-O in CC(F)CO 96.1, C-H in hydrogen cyanide (C#N) 126.3
ΔH = 239.7 - 222.4 = 17.3 kcal/mol